Calculated bond lengths and angles (gas phase, atoms numbered as in the SMILES, hydrogens last)

CC[C@H](CC(C)(F)F)C1(C(=O)C(N)=O)CC1

bond: length (Å)
- C1-C2: 1.523
- C2-C3: 1.532
- C3-C4: 1.538
- C4-C5: 1.509
- C5-C6: 1.503
- C5-F7: 1.373
- C5-F8: 1.377
- C3-C9: 1.527
- C9-C10: 1.489
- C10=O11: 1.217
- C10-C12: 1.538
- C12-N13: 1.348
- C12=O14: 1.215
- C9-C15: 1.514
- C15-C16: 1.487
- C16-C9: 1.526

angle: value (degrees)
- C1-C2-C3: 113.6
- C2-C3-C4: 111.7
- C2-C3-C9: 113.0
- C4-C3-C9: 114.6
- C3-C4-C5: 112.6
- C4-C5-C6: 115.4
- C4-C5-F7: 109.7
- C4-C5-F8: 109.1
- C6-C5-F7: 108.7
- C6-C5-F8: 108.5
- F7-C5-F8: 104.9
- C3-C9-C10: 123.1
- C3-C9-C15: 116.5
- C3-C9-C16: 116.5

CC/C(C[C@]1(NS(=O)(=O)c2cccc(SC)c2)CS1)=N/C1CC1

bond: length (Å)
- C1-C2: 1.529
- C2-C3: 1.504
- C3-C4: 1.514
- C4-C5: 1.518
- C5-N6: 1.438
- N6-S7: 1.659
- S7=O8: 1.424
- S7=O9: 1.425
- S7-C10: 1.760
- C10:C11: 1.393
- C11:C12: 1.386
- C12:C13: 1.394
- C13:C14: 1.395
- C14-S15: 1.755
- S15-C16: 1.795
- C14:C17: 1.399
- C5-C18: 1.480
- C18-S19: 1.813
- C3=N20: 1.277
- N20-C21: 1.422
- C21-C22: 1.504
- C22-C23: 1.498
- S19-C5: 1.849
- C23-C21: 1.509
- C17:C10: 1.386

angle: value (degrees)
- C1-C2-C3: 111.2
- C2-C3-C4: 115.9
- C2-C3-N20: 118.2
- C4-C3-N20: 125.7
- C3-C4-C5: 114.2
- C4-C5-N6: 113.6
- C4-C5-C18: 120.3
- C4-C5-S19: 118.6
- N6-C5-C18: 114.5
- N6-C5-S19: 116.8
- C18-C5-S19: 64.9
- C5-N6-S7: 122.7
- N6-S7-O8: 107.7
- N6-S7-O9: 103.9

CC/C(C[C@]1(NS(=O)(=O)c2cccc(SC)c2)CS1)=N\C1CC1

bond: length (Å)
- C1-C2: 1.529
- C2-C3: 1.510
- C3-C4: 1.509
- C4-C5: 1.512
- C5-N6: 1.438
- N6-S7: 1.632
- S7=O8: 1.426
- S7=O9: 1.426
- S7-C10: 1.769
- C10:C11: 1.386
- C11:C12: 1.395
- C12:C13: 1.385
- C13:C14: 1.403
- C14-S15: 1.755
- S15-C16: 1.796
- C14:C17: 1.391
- C5-C18: 1.480
- C18-S19: 1.814
- C3=N20: 1.277
- N20-C21: 1.423
- C21-C22: 1.506
- C22-C23: 1.498
- S19-C5: 1.820
- C23-C21: 1.508
- C17:C10: 1.395

angle: value (degrees)
- C1-C2-C3: 111.7
- C2-C3-C4: 115.2
- C2-C3-N20: 125.9
- C4-C3-N20: 118.9
- C3-C4-C5: 115.3
- C4-C5-N6: 117.1
- C4-C5-C18: 118.8
- C4-C5-S19: 114.4
- N6-C5-C18: 116.4
- N6-C5-S19: 113.9
- C18-C5-S19: 65.8
- C5-N6-S7: 122.8
- N6-S7-O8: 104.9
- N6-S7-O9: 107.9

CC[C@H](C[C@H]1N[C@H](Oc2nnno2)CN1CCO)c1ccccn1

bond: length (Å)
- C1-C2: 1.521
- C2-C3: 1.537
- C3-C4: 1.530
- C4-C5: 1.517
- C5-N6: 1.460
- N6-C7: 1.420
- C7-O8: 1.470
- O8-C9: 1.304
- C9:N10: 1.305
- N10:N11: 1.371
- N11:N12: 1.248
- N12:O13: 1.432
- C7-C14: 1.527
- C14-N15: 1.462
- N15-C16: 1.459
- C16-C17: 1.516
- C17-O18: 1.414
- C3-C19: 1.511
- C19:C20: 1.395
- C20:C21: 1.387
- C21:C22: 1.388
- C22:C23: 1.387
- C23:N24: 1.336
- N15-C5: 1.472
- N24:C19: 1.337
- O13:C9: 1.322

angle: value (degrees)
- C1-C2-C3: 113.9
- C2-C3-C4: 109.1
- C2-C3-C19: 109.4
- C4-C3-C19: 112.8
- C3-C4-C5: 117.1
- C4-C5-N6: 112.4
- C4-C5-N15: 115.0
- N6-C5-N15: 103.8
- C5-N6-C7: 108.8
- N6-C7-O8: 113.0
- N6-C7-C14: 105.9
- O8-C7-C14: 112.2
- C7-O8-C9: 118.5
- O8-C9-N10: 130.7

CC[C@H](C[C@H]1N[C@@H](Oc2nnno2)CN1CCO)c1ccccn1

bond: length (Å)
- C1-C2: 1.522
- C2-C3: 1.529
- C3-C4: 1.538
- C4-C5: 1.523
- C5-N6: 1.463
- N6-C7: 1.408
- C7-O8: 1.486
- O8-C9: 1.300
- C9:N10: 1.308
- N10:N11: 1.369
- N11:N12: 1.247
- N12:O13: 1.440
- C7-C14: 1.509
- C14-N15: 1.457
- N15-C16: 1.455
- C16-C17: 1.517
- C17-O18: 1.411
- C3-C19: 1.512
- C19:C20: 1.396
- C20:C21: 1.387
- C21:C22: 1.389
- C22:C23: 1.388
- C23:N24: 1.336
- N15-C5: 1.465
- N24:C19: 1.339
- O13:C9: 1.318

angle: value (degrees)
- C1-C2-C3: 112.2
- C2-C3-C4: 113.7
- C2-C3-C19: 111.8
- C4-C3-C19: 110.9
- C3-C4-C5: 115.8
- C4-C5-N6: 112.2
- C4-C5-N15: 110.8
- N6-C5-N15: 101.8
- C5-N6-C7: 110.9
- N6-C7-O8: 111.0
- N6-C7-C14: 105.0
- O8-C7-C14: 106.5
- C7-O8-C9: 113.0
- O8-C9-N10: 128.6

CC[C@H](CC[C@H](CN1C[C@@H](N)C[C@H](Br)C1)B(O)O)n1nnc(F)n1

bond: length (Å)
- C1-C2: 1.521
- C2-C3: 1.523
- C3-C4: 1.521
- C4-C5: 1.522
- C5-C6: 1.534
- C6-C7: 1.534
- C7-N8: 1.465
- N8-C9: 1.459
- C9-C10: 1.523
- C10-N11: 1.461
- C10-C12: 1.528
- C12-C13: 1.515
- C13-Br14: 1.950
- C13-C15: 1.516
- C6-B16: 1.594
- B16-O17: 1.354
- B16-O18: 1.370
- C3-N19: 1.463
- N19:N20: 1.314
- N20:N21: 1.321
- N21:C22: 1.332
- C22-F23: 1.305
- C22:N24: 1.319
- C15-N8: 1.461
- N24:N19: 1.328

angle: value (degrees)
- C1-C2-C3: 113.3
- C2-C3-C4: 112.8
- C2-C3-N19: 109.7
- C4-C3-N19: 109.7
- C3-C4-C5: 113.2
- C4-C5-C6: 113.2
- C5-C6-C7: 108.9
- C5-C6-B16: 114.3
- C7-C6-B16: 111.9
- C6-C7-N8: 114.1
- C7-N8-C9: 111.6
- C7-N8-C15: 110.4
- C9-N8-C15: 110.1
- N8-C9-C10: 111.6